Computed positions (Å), a relaxed molecule. Atoms in no particular order

atom	x (Å)	y (Å)	z (Å)
H1	-1.190	2.362	0.290
H2	1.253	-1.892	-0.738
H3	-1.949	-0.550	0.498
C4	2.158	0.220	0.438
O5	-1.359	2.683	-1.695
H6	0.485	0.728	-1.706
H7	-0.974	2.361	-2.514
H8	2.575	-0.362	1.279
C9	0.231	-1.889	-0.359
H10	-0.444	-1.622	-1.183
H11	-1.310	-0.305	2.138
C12	0.104	1.034	-0.738
H13	0.427	0.962	1.362
N14	0.119	-0.986	0.777
C15	0.644	0.350	0.480
C16	-0.804	2.006	-0.656
H17	-1.566	-1.942	1.528
C18	-1.251	-0.936	1.253
O19	2.864	0.679	-0.424
H20	-0.011	-2.899	-0.032

Bonds of each atom but hydrogen, with their lengths:
C4: H8 1.104, C15 1.520, O19 1.205
O5: H7 0.961, C16 1.359
C9: H2 1.090, H10 1.098, N14 1.455, H20 1.089
C12: H6 1.084, C15 1.498, C16 1.333
N14: C9 1.455, C15 1.466, C18 1.451
C15: C4 1.520, C12 1.498, H13 1.095, N14 1.466
C16: H1 1.082, O5 1.359, C12 1.333
C18: H3 1.098, H11 1.089, N14 1.451, H17 1.089
O19: C4 1.205

Double bonds: C4=O19, C12=C16

SMILES: CN(C)[C@@H](C=O)/C=C/O

Atoms in the order of the SMILES: C9, N14, C18, C15, C4, O19, C12, C16, O5